Enthalpies of homolysis (computed, gas phase, 298.15 K, some bonds left out, from a machine-learned potential, ±0.5 kcal/mol)

N=CC(F)F

bond	radicals formed	enthalpy of homolysis (kcal/mol)
C-C	[CH]=N + F[CH]F	89.1
N-H	[N]=CC(F)F + hydrogen atom, [H]	90.8
C-H	N=C[C](F)F + hydrogen atom, [H]	91.8
C-H	N=[C]C(F)F + hydrogen atom, [H]	97.6
C-F	N=C[CH]F + fluorine atom, [F]	106.0

[C-]#[N+]C[Si](C)(C)C

bond	radicals formed	enthalpy of homolysis (kcal/mol)
C-Si	[C-]#[N+][CH2] + C[Si](C)C	85.9
C-H	[C-]#[N+][CH][Si](C)(C)C + hydrogen atom, [H]	91.9
C-Si	[C-]#[N+]C[Si](C)C + methyl radical, [CH3]	93.4
C-H	[C-]#[N+]C[Si]([CH2])(C)C + hydrogen atom, [H]	101.6

O=C(O)CPC1CCC1

bond	radicals formed	enthalpy of homolysis (kcal/mol)
C-P	[CH2]C(=O)O + [PH]C1CCC1	69.2
C-P	O=C(O)C[PH] + [CH]1CCC1	73.8
P-H	O=C(O)C[P]C1CCC1 + hydrogen atom, [H]	80.8
C-C	O=[C]O + [CH2]PC1CCC1	88.8
C-H	O=C(O)[CH]PC1CCC1 + hydrogen atom, [H]	90.3
C-H	O=C(O)CP[C]1CCC1 + hydrogen atom, [H]	94.8
C-H	O=C(O)CPC1[CH]CC1 + hydrogen atom, [H]	99.1
C-H	O=C(O)CPC1C[CH]C1 + hydrogen atom, [H]	100.1
C-O	O=[C]CPC1CCC1 + hydroxyl radical, [OH]	108.4
O-H	[O]C(=O)CPC1CCC1 + hydrogen atom, [H]	108.8

CC(C)c1nc[nH]n1

bond	radicals formed	enthalpy of homolysis (kcal/mol)
C-C	methyl radical, [CH3] + C[CH]c1nc[nH]n1	79.5
C-H	[CH2]C(C)c1nc[nH]n1 + hydrogen atom, [H]	102.8
N-H	CC(C)C1=N[N]C=N1 + hydrogen atom, [H]	105.9
C-C	isopropyl radical, C[CH]C + [c]1nc[nH]n1	110.2
C-H	CC(C)c1n[c][nH]n1 + hydrogen atom, [H]	117.7

C=CS(C)(=O)=O

bond	radicals formed	enthalpy of homolysis (kcal/mol)
C-S	C=C[S](=O)=O + methyl radical, [CH3]	72.0
C-S	vinyl radical, [CH]=C + C[S](=O)=O	80.0
C-H	[CH2]S(=O)(=O)C=C + hydrogen atom, [H]	104.3
C-H	[CH]=CS(C)(=O)=O + hydrogen atom, [H]	111.0
C-H	C=[C]S(C)(=O)=O + hydrogen atom, [H]	111.2

N#CCC1CSCS1

bond	radicals formed	enthalpy of homolysis (kcal/mol)
C-C	[CH2]C#N + [CH]1CSCS1	75.4
C-H	N#CCC1CS[CH]S1 + hydrogen atom, [H]	87.2
C-H	N#CCC1[CH]SCS1 + hydrogen atom, [H]	92.3
C-H	N#CC[C]1CSCS1 + hydrogen atom, [H]	93.4
C-H	N#C[CH]C1CSCS1 + hydrogen atom, [H]	94.6
C-C	[C]#N + [CH2]C1CSCS1	120.1

NCc1cnc(O)nc1

bond	radicals formed	enthalpy of homolysis (kcal/mol)
C-N	amino radical, [NH2] + [CH2]c1cnc(O)nc1	74.1
C-H	N[CH]c1cnc(O)nc1 + hydrogen atom, [H]	81.7
C-C	[CH2]N + Oc1nc[c]cn1	98.5
N-H	[NH]Cc1cnc(O)nc1 + hydrogen atom, [H]	100.5
O-H	NCc1cnc([O])nc1 + hydrogen atom, [H]	101.7
C-H	NCc1[c]nc(O)nc1 + hydrogen atom, [H]	107.3
C-O	NCc1cn[c]nc1 + hydroxyl radical, [OH]	117.9